Calculated bond dissociation enthalpy by substituent (isolated molecules, 298.15 K, ±0.6 kcal/mol)

| substituent | molecule | product | bond dissociation enthalpy (kcal/mol) |
| --- | --- | --- | --- |
| trimethylsilyl | C[Si](C)(C)CSSCc1cccs1 | C[Si](C)(C)CSS[CH]c1cccs1 + [H] | 85.1 |
| dimethylamino | CN(C)CSSCc1cccs1 | CN(C)CSS[CH]c1cccs1 + [H] | 84.0 |
| formyl | O=CCSSCc1cccs1 | O=CCSS[CH]c1cccs1 + [H] | 84.2 |
| hydroxymethyl | OCCSSCc1cccs1 | OCCSS[CH]c1cccs1 + [H] | 84.0 |
| H | CSSCc1cccs1 | CSS[CH]c1cccs1 + [H] | 85.3 |
| 4-methoxyphenyl | COc1ccc(CSSCc2cccs2)cc1 | COc1ccc(CSS[CH]c2cccs2)cc1 + [H] | 82.6 |
| isopropyl | CC(C)CSSCc1cccs1 | CC(C)CSS[CH]c1cccs1 + [H] | 83.9 |
| 4-nitrophenyl | O=[N+]([O-])c1ccc(CSSCc2cccs2)cc1 | O=[N+]([O-])c1ccc(CSS[CH]c2cccs2)cc1 + [H] | 81.3 |
| phenoxy | c1ccc(OCSSCc2cccs2)cc1 | [CH](SSCOc1ccccc1)c1cccs1 + [H] | 84.6 |

| substituent | molecule | product | bond dissociation enthalpy (kcal/mol) |
| --- | --- | --- | --- |
| formyl | O=Cc1cccc(C(=O)NCC(F)(F)F)c1 | O=Cc1cccc(C(=O)[N]CC(F)(F)F)c1 + [H] | 107.9 |
| chloro | O=C(NCC(F)(F)F)c1cccc(Cl)c1 | O=C([N]CC(F)(F)F)c1cccc(Cl)c1 + [H] | 107.4 |
| amino | Nc1cccc(C(=O)NCC(F)(F)F)c1 | Nc1cccc(C(=O)[N]CC(F)(F)F)c1 + [H] | 107.4 |
| acetyl | CC(=O)c1cccc(C(=O)NCC(F)(F)F)c1 | CC(=O)c1cccc(C(=O)[N]CC(F)(F)F)c1 + [H] | 108.3 |
| ethynyl | C#Cc1cccc(C(=O)NCC(F)(F)F)c1 | C#Cc1cccc(C(=O)[N]CC(F)(F)F)c1 + [H] | 107.5 |
| isopropyl | CC(C)c1cccc(C(=O)NCC(F)(F)F)c1 | CC(C)c1cccc(C(=O)[N]CC(F)(F)F)c1 + [H] | 107.3 |
| nitro | O=C(NCC(F)(F)F)c1cccc([N+](=O)[O-])c1 | O=C([N]CC(F)(F)F)c1cccc([N+](=O)[O-])c1 + [H] | 108.1 |
| fluoro | O=C(NCC(F)(F)F)c1cccc(F)c1 | O=C([N]CC(F)(F)F)c1cccc(F)c1 + [H] | 107.4 |
| tert-butyl | CC(C)(C)c1cccc(C(=O)NCC(F)(F)F)c1 | CC(C)(C)c1cccc(C(=O)[N]CC(F)(F)F)c1 + [H] | 107.2 |
| hydroxymethyl | O=C(NCC(F)(F)F)c1cccc(CO)c1 | O=C([N]CC(F)(F)F)c1cccc(CO)c1 + [H] | 107.7 |
| bromo | O=C(NCC(F)(F)F)c1cccc(Br)c1 | O=C([N]CC(F)(F)F)c1cccc(Br)c1 + [H] | 107.6 |
| ethyl | CCc1cccc(C(=O)NCC(F)(F)F)c1 | CCc1cccc(C(=O)[N]CC(F)(F)F)c1 + [H] | 107.4 |
| methoxy | COc1cccc(C(=O)NCC(F)(F)F)c1 | COc1cccc(C(=O)[N]CC(F)(F)F)c1 + [H] | 107.3 |
| methylthio | CSc1cccc(C(=O)NCC(F)(F)F)c1 | CSc1cccc(C(=O)[N]CC(F)(F)F)c1 + [H] | 107.3 |
| H | O=C(NCC(F)(F)F)c1ccccc1 | O=C([N]CC(F)(F)F)c1ccccc1 + [H] | 107.2 |
| acetoxy | CC(=O)Oc1cccc(C(=O)NCC(F)(F)F)c1 | CC(=O)Oc1cccc(C(=O)[N]CC(F)(F)F)c1 + [H] | 107.9 |
| carboxy | O=C(O)c1cccc(C(=O)NCC(F)(F)F)c1 | O=C(O)c1cccc(C(=O)[N]CC(F)(F)F)c1 + [H] | 107.9 |
| dimethylamino | CN(C)c1cccc(C(=O)NCC(F)(F)F)c1 | CN(C)c1cccc(C(=O)[N]CC(F)(F)F)c1 + [H] | 107.2 |
| acetamido | CC(=O)Nc1cccc(C(=O)NCC(F)(F)F)c1 | CC(=O)Nc1cccc(C(=O)[N]CC(F)(F)F)c1 + [H] | 107.8 |
| methyl | Cc1cccc(C(=O)NCC(F)(F)F)c1 | Cc1cccc(C(=O)[N]CC(F)(F)F)c1 + [H] | 107.2 |
| hydroxy | O=C(NCC(F)(F)F)c1cccc(O)c1 | O=C([N]CC(F)(F)F)c1cccc(O)c1 + [H] | 107.4 |
| methoxycarbonyl | COC(=O)c1cccc(C(=O)NCC(F)(F)F)c1 | COC(=O)c1cccc(C(=O)[N]CC(F)(F)F)c1 + [H] | 108.0 |
| methylsulfonyl | CS(=O)(=O)c1cccc(C(=O)NCC(F)(F)F)c1 | CS(=O)(=O)c1cccc(C(=O)[N]CC(F)(F)F)c1 + [H] | 108.2 |
| aminomethyl | NCc1cccc(C(=O)NCC(F)(F)F)c1 | NCc1cccc(C(=O)[N]CC(F)(F)F)c1 + [H] | 107.6 |
| cyclopropyl | O=C(NCC(F)(F)F)c1cccc(C2CC2)c1 | O=C([N]CC(F)(F)F)c1cccc(C2CC2)c1 + [H] | 107.2 |
| mercapto | O=C(NCC(F)(F)F)c1cccc(S)c1 | O=C([N]CC(F)(F)F)c1cccc(S)c1 + [H] | 107.7 |
| vinyl | C=Cc1cccc(C(=O)NCC(F)(F)F)c1 | C=Cc1cccc(C(=O)[N]CC(F)(F)F)c1 + [H] | 107.2 |
| cyano | N#Cc1cccc(C(=O)NCC(F)(F)F)c1 | N#Cc1cccc(C(=O)[N]CC(F)(F)F)c1 + [H] | 107.8 |
| carbamoyl | NC(=O)c1cccc(C(=O)NCC(F)(F)F)c1 | NC(=O)c1cccc(C(=O)[N]CC(F)(F)F)c1 + [H] | 107.5 |
| trifluoromethyl | O=C(NCC(F)(F)F)c1cccc(C(F)(F)F)c1 | O=C([N]CC(F)(F)F)c1cccc(C(F)(F)F)c1 + [H] | 107.6 |